## Reaction thermochemistry (calculated, isolated molecules, 298.15 K, ±3 kJ/mol)

reaction: ΔH (kJ/mol); ΔG (kJ/mol)
Cc1nsnc1[N+](=O)[O-] + O = Cc1cnsn1 + O[N+](=O)[O-]: 98.7; 90.4
Cc1c([N+](=O)[O-])oc(S(=O)(=O)c2c(C#N)cnnc2C(F)F)c1F + O = Cc1coc(S(=O)(=O)c2c(C#N)cnnc2C(F)F)c1F + O[N+](=O)[O-]: 92.3; 85.4
OCc1nocc1CCl + Cl = Cc1conc1CO + ClCl: 112.7; 108.4
Cc1c(Cl)sc(C#N)c1N=Cc1csc(O)n1 + Cl = Cc1csc(C#N)c1N=Cc1csc(O)n1 + ClCl: 107.1; 105.7
Cc1csc(C(O)(O)Cn2nnc3c(F)cccc32)c1 = Cc1csc(C(=O)Cn2nnc3c(F)cccc32)c1 + O: 19.5; -30.0
Cc1c([N+](=O)[O-])sc(C(=O)O)c1N + O = Cc1csc(C(=O)O)c1N + O[N+](=O)[O-]: 92.6; 89.1
Cc1c(Cl)sc(F)c1N + Cl = Cc1csc(F)c1N + ClCl: 106.9; 105.9
CN(C)c1nscc1CCl + Cl = Cc1csnc1N(C)C + ClCl: 113.2; 111.1